Calculated tautomeric equilibria (isolated molecules, 298.15 K, ±0.4 to 0.8 kcal/mol):

tautomer A	tautomer B	ΔH (A to B) (kcal/mol)	ΔG (A to B) (kcal/mol)	B at equilibrium (%)
CP(C)c1nn[nH]n1	CP(C)c1nnn[nH]1	-0.3	-0.3	63
CP(C)c1nnccc1C#Cc1c(S)coc1C=O	CP(C)c1nnccc1C#CC1=C(C=O)OCC1=S	10.0	10.0	<1
CP(C)c1nnn[nH]1	CP(C)c1nn[nH]n1	0.3	0.3	37